Vibrations, calculated (gas phase, harmonic)

**O=C(CCF)C(=O)C[N+](=O)[O-], C5H6FNO4**

Harmonic vibrations (cm^-1): 28, 33, 47, 86, 105, 143, 187, 275, 308, 357, 428, 439, 534, 578, 602, 656, 738, 760, 875, 942, 954, 992, 1043, 1076, 1120, 1221, 1230, 1274, 1298, 1335, 1405, 1412, 1436, 1446, 1452, 1516, 1619, 1773, 1785, 3043, 3079, 3113, 3113, 3137, 3185
Zero-point energy: 312 kJ/mol
Entropy at 298.15 K (vibrations below 60 cm^-1 counted as 60): 444.6 J/(mol K)
Rotational constants (GHz): 2.227, 0.599, 0.548

**CC(=O)CSSC[N+](=O)[O-], C4H7NO3S2**

Harmonic vibrations (cm^-1): 35, 64, 75, 96, 108, 132, 190, 226, 259, 287, 361, 429, 447, 529, 568, 584, 674, 754, 802, 808, 832, 901, 906, 978, 1028, 1177, 1198, 1237, 1281, 1307, 1390, 1395, 1412, 1424, 1472, 1486, 1620, 1781, 3040, 3046, 3097, 3109, 3119, 3166, 3175
Zero-point energy: 311 kJ/mol
Entropy at 298.15 K (vibrations below 60 cm^-1 counted as 60): 452.4 J/(mol K)
Rotational constants (GHz): 1.110, 1.030, 0.634